# Computed deprotonation enthalpies (gas phase, 298.15 K, machine-learned potential, ±2 kJ/mol)

## CC(C)c1cccc(C(=O)OCS)c1

ion formed	atom	deprotonation enthalpy (kJ/mol)
CC(C)c1cccc(C(=O)OC[S-])c1	S	1439

## CCCOC(=O)c1cccc(CN)c1

ion formed	atom	deprotonation enthalpy (kJ/mol)
CCCOC(=O)c1cccc(C[NH-])c1	N	1619